**Computed conformers of O/C=C\S (gas phase, atoms numbered as in the SMILES, hydrogens last, machine-learned potential, ±0.4 kJ/mol)**

conformer: shape | energy above the lowest (kJ/mol)
1: H5-O1-C2-C3 0°; C2-C3-S4-H8 99° | 0.00
2: H5-O1-C2-C3 -180°; C2-C3-S4-H8 1° | 12.89
3: H5-O1-C2-C3 179°; C2-C3-S4-H8 179° | 18.73